Distorted molecules: calculated positions (Å) and forces (meV/Å, ±9); atoms in the order of the SMILES, hydrogens last

CC#C/C=C/C=C/C=C/OC:

Energy above the relaxed shape: 2889 meV

atom x y z Fx Fy Fz
C1 -2.416 -1.612 5.427 386 -4484 2015
C2 -1.704 -1.224 4.249 -6753 -5189 10621
C3 -1.159 -0.701 3.446 7776 8097 -12441
C4 -0.472 0.069 2.373 795 -1160 708
C5 -0.427 -0.291 1.072 -1426 -1756 1067
C6 0.434 0.256 0.029 -2831 -760 3074
C7 0.097 -0.065 -1.178 3333 2124 -4817
C8 0.794 0.543 -2.365 -257 -414 1500
C9 0.702 0.114 -3.641 -3553 -1310 4878
O10 1.264 0.593 -4.629 3763 2076 -6420
C11 2.280 1.667 -4.586 -1943 -2211 4020
H12 -2.640 -0.892 6.240 -87 -12 -1190
H13 -3.312 -2.267 5.096 1156 1293 990
H14 -1.684 -2.413 6.036 -1873 1783 -1506
H15 0.317 0.765 2.637 -333 263 653
H16 -1.173 -1.124 0.863 1176 1039 -475
H17 0.980 1.094 0.288 1474 1452 282
H18 -0.448 -0.877 -1.427 -2216 -2409 -287
H19 1.479 1.344 -2.123 150 27 -23
H20 -0.116 -0.571 -3.916 644 -110 170
H21 2.616 1.853 -5.531 536 319 -2384
H22 3.085 1.335 -3.900 -313 307 -443
H23 1.698 2.443 -4.125 399 1035 8

C/N=C(/C)C(=O)O:

Energy above the relaxed shape: 7877 meV

atom x y z Fx Fy Fz
C1 0.206 -0.814 2.037 -1630 861 -5868
N2 -0.416 0.473 1.119 1805 -4480 8750
C3 -0.043 0.334 -0.043 -10831 11124 4650
C4 -1.065 1.421 -0.579 5723 -1580 -11656
C5 0.402 -0.624 -0.692 9609 -5958 -9753
O6 0.717 -1.758 -0.716 -1615 -1557 809
O7 1.263 0.236 -1.722 -1023 -5256 -2622
H8 0.892 -1.293 1.359 888 21 965
H9 0.383 -0.524 2.944 2699 2715 4742
H10 -0.453 -1.556 2.357 -2337 -1259 -827
H11 -0.199 2.131 -1.230 -2665 -1360 1447
H12 -1.691 0.978 -1.647 1752 1015 3124
H13 -1.676 2.092 -0.176 -2175 1751 3238
H14 1.422 -0.643 -2.453 -202 3966 2998